Calculated bond dissociation enthalpies (gas phase, 298.15 K, some bonds left out, machine-learned potential, ±2 kJ/mol):

**OCN1CCOC(Br)C1**

bond  radicals formed                              bond dissociation enthalpy (kJ/mol)
C-O   hydroxyl radical ([OH]) + [CH2]N1CCOC(Br)C1  380.5
C-N   [CH2]O + BrC1C[N]CCO1                        347.3
C-Br  OCN1C[CH]OCC1 + bromine atom ([Br])          294.5
O-H   [O]CN1CCOC(Br)C1 + hydrogen atom ([H])       440.0
C-H   O[CH]N1CCOC(Br)C1 + hydrogen atom ([H])      395.5
C-H   OCN1[CH]COC(Br)C1 + hydrogen atom ([H])      387.5
C-H   OCN1C[CH]OC(Br)C1 + hydrogen atom ([H])      414.3
C-H   OCN1CCO[C](Br)C1 + hydrogen atom ([H])       410.7

**OCN1CCOC(C2CC2)C1**

bond  radicals formed                                 bond dissociation enthalpy (kJ/mol)
C-O   hydroxyl radical ([OH]) + [CH2]N1CCOC(C2CC2)C1  379.6
C-N   [CH2]O + C1COC(C2CC2)C[N]1                      335.1
C-C   OCN1C[CH]OCC1 + [CH]1CC1                        402.9
O-H   [O]CN1CCOC(C2CC2)C1 + hydrogen atom ([H])       431.7
C-H   O[CH]N1CCOC(C2CC2)C1 + hydrogen atom ([H])      392.0
C-H   OCN1[CH]COC(C2CC2)C1 + hydrogen atom ([H])      387.4
C-H   OCN1C[CH]OC(C2CC2)C1 + hydrogen atom ([H])      402.2
C-H   OCN1CCO[C](C2CC2)C1 + hydrogen atom ([H])       393.0
C-H   OCN1CCOC([C]2CC2)C1 + hydrogen atom ([H])       443.1
C-H   OCN1CCOC(C2[CH]C2)C1 + hydrogen atom ([H])      447.6
C-H   OCN1[CH]C(C2CC2)OCC1 + hydrogen atom ([H])      379.8

**OCN1CCOC(Cl)C1**

bond  radicals formed                              bond dissociation enthalpy (kJ/mol)
C-O   hydroxyl radical ([OH]) + [CH2]N1CCOC(Cl)C1  380.3
C-N   [CH2]O + ClC1C[N]CCO1                        346.6
C-Cl  OCN1C[CH]OCC1 + chlorine atom ([Cl])         353.5
O-H   [O]CN1CCOC(Cl)C1 + hydrogen atom ([H])       439.8
C-H   O[CH]N1CCOC(Cl)C1 + hydrogen atom ([H])      395.2
C-H   OCN1[CH]COC(Cl)C1 + hydrogen atom ([H])      390.1
C-H   OCN1C[CH]OC(Cl)C1 + hydrogen atom ([H])      413.8
C-H   OCN1CCO[C](Cl)C1 + hydrogen atom ([H])       405.2
C-H   OCN1[CH]C(Cl)OCC1 + hydrogen atom ([H])      374.1

**OCN1CCOC(O)C1**

bond  radicals formed                             bond dissociation enthalpy (kJ/mol)
C-O   hydroxyl radical ([OH]) + [CH2]N1CCOC(O)C1  383.3
C-N   [CH2]O + OC1C[N]CCO1                        348.4
C-O   OCN1C[CH]OCC1 + hydroxyl radical ([OH])     419.0
O-H   [O]CN1CCOC(O)C1 + hydrogen atom ([H])       439.7
C-H   O[CH]N1CCOC(O)C1 + hydrogen atom ([H])      396.6
C-H   OCN1[CH]COC(O)C1 + hydrogen atom ([H])      397.7
C-H   OCN1C[CH]OC(O)C1 + hydrogen atom ([H])      405.1
C-H   OCN1CCO[C](O)C1 + hydrogen atom ([H])       399.3
O-H   [O]C1CN(CO)CCO1 + hydrogen atom ([H])       448.1
C-H   OCN1[CH]C(O)OCC1 + hydrogen atom ([H])      391.6